Bonds broken and formed (calculated, gas phase, 298.15 K, bond dissociation enthalpies in kcal/mol, machine-learned potential, ±0.5 kcal/mol)

CN=C(CS(C)=O)OC + [H][H] -> C + CN=C(O)CS(C)=O; broken C-O in CN=C(CS(C)=O)OC 70.3, H-H in [H][H] 104.1; formed C-H in C 104.7, O-H in CN=C(O)CS(C)=O 97.4; ΔH 174.4 - 202.1 = -27.7 kcal/mol